## Calculated conformers of O=CCC(=O)Nc1ncn[nH]1 (gas phase, atoms numbered as in the SMILES, hydrogens last, ±0.1 kcal/mol)

conformer	shape	relative energy (kcal/mol)
1	O1-C2-C3-C4 0°; C2-C3-C4-O5 -179°; C3-C4-N6-C7 -180°; C4-N6-C7-N8 179°; hydrogen bond N6-H···O1 1.92 Å; hydrogen bond N11-H···O5 2.11 Å	0.00
2	O1-C2-C3-C4 -137°; C2-C3-C4-O5 -53°; C3-C4-N6-C7 180°; C4-N6-C7-N8 -179°; hydrogen bond N11-H···O5 2.13 Å	2.03
3	O1-C2-C3-C4 -96°; C2-C3-C4-O5 -88°; C3-C4-N6-C7 10°; C4-N6-C7-N8 137°; hydrogen bond N11-H···O1 1.93 Å	5.92
4	O1-C2-C3-C4 6°; C2-C3-C4-O5 -112°; C3-C4-N6-C7 -3°; C4-N6-C7-N8 23°	7.61